## Electron affinities of radicals (computed, gas phase, 298.15 K, machine-learned potential, ±0.5 kcal/mol)

| radical | anion | electron affinity (kcal/mol) |
| --- | --- | --- |
| N#C[CH]C(O)CO | N#C[CH-]C(O)CO | 50.8 |
| N#CCC([O])CO | N#CCC([O-])CO | 72.3 |
| N#CCC(O)C[O] | N#CCC(O)C[O-] | 67.7 |
| C=CCc1cc([N]C(C)=O)[nH]n1 | C=CCc1cc([N-]C(C)=O)[nH]n1 | 66.3 |
| [CH2]C(=O)Nc1cc(CC=C)n[nH]1 | C=CCc1cc(NC([CH2-])=O)[nH]n1 | 52.4 |
| C=CCC1=N[N]C(NC(C)=O)=C1 | C=CCc1cc(NC(C)=O)[n-]n1 | 66.0 |
| [NH]CCOc1cccc(N)c1 | [NH-]CCOc1cccc(N)c1 | 23.9 |
| [NH]c1cccc(OCCN)c1 | [NH-]c1cccc(OCCN)c1 | 39.1 |
| CSC(C)[CH]C#N | CSC(C)[CH-]C#N | 41.8 |